Bond dissociation enthalpies (calculated, isolated molecules, 298.15 K, ±2 kJ/mol):

N#Cc1ccc(C2C=C2C2CO2)cc1:

bond	radicals formed	bond dissociation enthalpy (kJ/mol)
C-H	N#Cc1ccc([C]2C=C2C2CO2)cc1 + [H]	378.2
C-H	N#Cc1ccc(C2C=C2[C]2CO2)cc1 + [H]	392.2
C-H	N#Cc1ccc(C2C=C2C2[CH]O2)cc1 + [H]	434.2
C-C	N#Cc1ccc(C2[C]=C2)cc1 + [CH]1CO1	441.2
C-C	N#Cc1cc[c]cc1 + [CH]1C=C1C1CO1	448.5
C-H	N#Cc1ccc(C2[C]=C2C2CO2)cc1 + [H]	448.8
C-H	N#Cc1c[c]c(C2C=C2C2CO2)cc1 + [H]	475.5
C-H	N#Cc1[c]cc(C2C=C2C2CO2)cc1 + [H]	478.1
C-C	[C]#N + [c]1ccc(C2C=C2C2CO2)cc1	563.6

N#Cc1ccc(C2C=C2N)cc1:

bond	radicals formed	bond dissociation enthalpy (kJ/mol)
C-H	N#Cc1ccc([C]2C=C2N)cc1 + [H]	354.2
N-H	N#Cc1ccc(C2C=C2[NH])cc1 + [H]	376.8
C-N	N#Cc1ccc(C2[C]=C2)cc1 + [NH2]	423.7
C-C	N#Cc1cc[c]cc1 + NC1=C[CH]1	429.7
C-H	N#Cc1ccc(C2[C]=C2N)cc1 + [H]	458.7
C-H	N#Cc1c[c]c(C2C=C2N)cc1 + [H]	474.3
C-H	N#Cc1[c]cc(C2C=C2N)cc1 + [H]	476.8
C-C	[C]#N + NC1=CC1c1cc[c]cc1	565.1

N#Cc1ccc(C2C=C2c2ccc(F)cc2)cc1:

bond	radicals formed	bond dissociation enthalpy (kJ/mol)
C-H	N#Cc1ccc([C]2C=C2c2ccc(F)cc2)cc1 + [H]	372.9
C-C	N#Cc1cc[c]cc1 + Fc1ccc(C2=C[CH]2)cc1	445.1
C-H	N#Cc1ccc(C2[C]=C2c2ccc(F)cc2)cc1 + [H]	449.2
C-H	N#Cc1c[c]c(C2C=C2c2ccc(F)cc2)cc1 + [H]	474.8
C-H	N#Cc1ccc(C2C=C2c2[c]cc(F)cc2)cc1 + [H]	476.6
C-H	N#Cc1[c]cc(C2C=C2c2ccc(F)cc2)cc1 + [H]	477.5
C-H	N#Cc1ccc(C2C=C2c2c[c]c(F)cc2)cc1 + [H]	483.4
C-C	N#Cc1ccc(C2[C]=C2)cc1 + Fc1cc[c]cc1	491.4
C-F	N#Cc1ccc(C2C=C2c2cc[c]cc2)cc1 + [F]	529.3
C-C	[C]#N + Fc1ccc(C2=CC2c2cc[c]cc2)cc1	564.3